Calculated proton affinities (gas phase, 298.15 K, ±1.9 kJ/mol):

**ClC1CCN(Cl)C1**

ion formed,atom,proton affinity (kJ/mol)
ClC1CC[NH+](Cl)C1,N,877.2

**COC(=O)CCC=O**

ion formed,atom,proton affinity (kJ/mol)
COC(=[OH+])CCC=O,O,872.2